**Computed bond lengths and angles of C#C[C@]1([C@H](O)CO)N[C@H](C(N)=O)CN1/C=C\[C@H](N)C(N)=O (gas phase, atoms numbered as in the SMILES, hydrogens last)**

| bond | length (Å) |
| --- | --- |
| C1#C2 | 1.205 |
| C2-C3 | 1.477 |
| C3-C4 | 1.546 |
| C4-O5 | 1.413 |
| C4-C6 | 1.538 |
| C6-O7 | 1.419 |
| C3-N8 | 1.463 |
| N8-C9 | 1.466 |
| C9-C10 | 1.532 |
| C10-N11 | 1.353 |
| C10=O12 | 1.215 |
| C9-C13 | 1.524 |
| C13-N14 | 1.475 |
| N14-C15 | 1.402 |
| C15=C16 | 1.336 |
| C16-C17 | 1.497 |
| C17-N18 | 1.455 |
| C17-C19 | 1.539 |
| C19-N20 | 1.354 |
| C19=O21 | 1.217 |
| N14-C3 | 1.472 |

| angle | value (degrees) |
| --- | --- |
| C1-C2-C3 | 177.6 |
| C2-C3-C4 | 109.2 |
| C2-C3-N8 | 109.9 |
| C2-C3-N14 | 113.4 |
| C4-C3-N8 | 108.4 |
| C4-C3-N14 | 110.3 |
| N8-C3-N14 | 105.5 |
| C3-C4-O5 | 108.8 |
| C3-C4-C6 | 114.9 |
| O5-C4-C6 | 109.9 |
| C4-C6-O7 | 112.2 |
| C3-N8-C9 | 106.1 |
| N8-C9-C10 | 112.3 |
| N8-C9-C13 | 105.5 |